**Computed reaction energies (gas phase, 298.15 K, machine-learned potential, ±2 kJ/mol)**

reaction,reaction enthalpy (kJ/mol),ΔG (kJ/mol),log10 K
FC1CNCCO1 + chlorine (ClCl) = FC1CNC(Cl)CO1 + hydrogen chloride (Cl),-141.2,-139.1,24.4
CCNC(=O)NC1CO1 + chlorine (ClCl) = CC(Cl)NC(=O)NC1CO1 + hydrogen chloride (Cl),-134.2,-130.6,22.9
C=COCC=CBr + water (O) = CC(O)OCC=CBr,-68.7,-21.8,3.8